**Deprotonation enthalpies of O=[N+]([O-])c1ccc2cccc(S)c2c1, computed (gas phase, 298.15 K, ±2 kJ/mol)**

ion formed	atom	deprotonation enthalpy (kJ/mol)
O=[N+]([O-])c1ccc2cccc([S-])c2c1	S	1361.3